Calculated tautomeric equilibria (gas phase, 298.15 K, ±0.5 kcal/mol)

| tautomer A | tautomer B | ΔH (A to B) (kcal/mol) | ΔG (A to B) (kcal/mol) | B at equilibrium (%) |
| --- | --- | --- | --- | --- |
| OC=CCOc1ccccc1 | O=CCCOc1ccccc1 | -8.9 | -9.1 | >99 |
| CC(=O)C1=C(N)C(O)OC1 | CC(=O)C1COC(=O)C1N | -10.6 | -10.3 | >99 |
| CC(=O)C1COC(O)=C1N | CC(=O)C1COC(=O)C1N | -23.9 | -23.5 | >99 |
| CC(O)=C1COC(O)=C1N | CC(=O)C1COC(=O)C1N | -27.3 | -27.0 | >99 |
| CC(O)=C1COC(O)C1=N | CC(=O)C1COC(=O)C1N | -18.2 | -18.9 | >99 |